## Electron affinities of radicals, calculated (gas phase, 298.15 K, ±0.6 kcal/mol)

radical	anion	electron affinity (kcal/mol)
O=C(C[N+](=O)[O-])[N]C[N+](=O)[O-]	O=C(C[N+](=O)[O-])[N-]C[N+](=O)[O-]	96.8
O=C(C[N+](=O)[O-])[N]Cc1ccccc1	O=C(C[N+](=O)[O-])[N-]Cc1ccccc1	82.1
O=C([CH]c1ccc(Cl)cc1)NCc1ccco1	O=C([CH-]c1ccc(Cl)cc1)NCc1ccco1	48.2
O=C(Cc1ccc(Cl)cc1)[N]Cc1ccco1	O=C(Cc1ccc(Cl)cc1)[N-]Cc1ccco1	72.0
O=C([CH]c1ccc(F)cc1)NCCCO	O=C([CH-]c1ccc(F)cc1)NCCCO	48.2
O=C(Cc1ccc(F)cc1)[N]CCCO	O=C(Cc1ccc(F)cc1)[N-]CCCO	78.0
O=C([CH]c1ccccc1)NCBr	O=C([CH-]c1ccccc1)NCBr	53.9
O=C([CH]c1ccccc1)NCC(F)(F)F	O=C([CH-]c1ccccc1)NCC(F)(F)F	48.6
O=C(Cc1ccccc1)[N]CC(F)(F)F	O=C(Cc1ccccc1)[N-]CC(F)(F)F	77.9
O=C([CH]c1ccccc1)NCC1CC1	O=C([CH-]c1ccccc1)NCC1CC1	42.2
O=C(Cc1ccccc1)[N]CC1CC1	O=C(Cc1ccccc1)[N-]CC1CC1	64.7
O=C([CH]c1ccccc1)NCCO	O=C([CH-]c1ccccc1)NCCO	47.1
O=C(Cc1ccccc1)[N]CCO	O=C(Cc1ccccc1)[N-]CCO	72.7
[O]CCNC(=O)Cc1ccccc1	O=C(Cc1ccccc1)NCC[O-]	59.7